Computed reaction thermochemistry (gas phase, 298.15 K, ±0.5 kcal/mol)

reaction: type, reaction enthalpy (kcal/mol)
- OC1CC1C=CS + 1,3-butadiene (C=CC=C) ⇌ OC1CC1C1CC=CCC1S: Diels-Alder reaction with 1,3-butadiene, -39.2
- OC1CC1C=CS + hydrogen chloride (Cl) ⇌ OC1CC1CC(S)Cl: addition of hydrogen chloride to the C=C bond, -12.8
- OC1CC1C=CS + chlorine (ClCl) ⇌ OC1CC1(Cl)C=CS + hydrogen chloride (Cl): chlorination of a saturated carbon, -27.6
- OC1CC1C=CS ⇌ SC=CC1C=C1 + water (O): loss of water, 33.1
- OC1CC1C=CS + hydrogen bromide (Br) ⇌ OC1CC1C(Br)CS: addition of hydrogen bromide to the C=C bond, -16.5
- OC1CC1C=CS + hydrogen ([H][H]) ⇌ OC1CC1CCS: hydrogenation of the C=C bond, -26.8
- OC1CC1C=CS + chlorine (ClCl) ⇌ OC1(Cl)CC1C=CS + hydrogen chloride (Cl): chlorination of a saturated carbon, -32.3
- OC1CC1C=CS + hydrogen ([H][H]) ⇌ CC(O)CC=CS: opening of the three-membered ring with hydrogen, -38.1
- bromocyclopropane (BrC1CC1) + hydrogen chloride (Cl) ⇌ chlorocyclopropane (ClC1CC1) + hydrogen bromide (Br): exchange of bromine for chlorine, 1.6
- bromocyclopropane (BrC1CC1) + ammonia (N) ⇌ aminocyclopropane (NC1CC1) + hydrogen bromide (Br): exchange of bromine for amino, 1.9
- bromocyclopropane (BrC1CC1) ⇌ C1=CC1 + hydrogen bromide (Br): loss of hydrogen bromide, 40.4
- bromocyclopropane (BrC1CC1) + hydrogen ([H][H]) ⇌ CCCBr: opening of the three-membered ring with hydrogen, -39.4
- bromocyclopropane (BrC1CC1) + hydrogen ([H][H]) ⇌ CC(C)Br: opening of the three-membered ring with hydrogen, -42.1
- bromocyclopropane (BrC1CC1) + chlorine (ClCl) ⇌ ClC1CC1Br + hydrogen chloride (Cl): chlorination of a saturated carbon, -27.3
- bromocyclopropane (BrC1CC1) + chlorine (ClCl) ⇌ ClC1(Br)CC1 + hydrogen chloride (Cl): chlorination of a saturated carbon, -25.8